## Computed conformers of CN(C)[C@@H]1CC[C@H](C#N)CC1 (isolated molecules, atoms numbered as in the SMILES, hydrogens last, ±0.004 eV)

| conformer | shape | relative energy (eV) |
| --- | --- | --- |
| 1 | C1-N2-C4-C5 72°; N2 on C4 equatorial; C8 on C7 axial | 0.000 |
| 2 | C1-N2-C4-C5 180°; N2 on C4 equatorial; C8 on C7 axial | 0.020 |
| 3 | C1-N2-C4-C5 -58° | 0.250 |
| 4 | C1-N2-C4-C5 -160° | 0.256 |
| 5 | C1-N2-C4-C5 65° | 0.268 |